## Proton affinities (computed, isolated molecules, 298.15 K, ±1.8 kJ/mol)

### C=CCCOOC

ion formed	atom	proton affinity (kJ/mol)
C=CCCO[OH+]C	O	804.0
C=CCC[OH+]OC	O	803.5

### ON=CC1CCSCS1

ion formed	atom	proton affinity (kJ/mol)
ON=CC1CC[SH+]CS1	S	849.2
ON=CC1CCSC[SH+]1	S	847.6

### C#CCC(=N)OC

ion formed	atom	proton affinity (kJ/mol)
C#CCC(=[NH2+])OC	N	929.6
C#CCC(=N)[OH+]C	O	747.4